Calculated conformers (gas phase, atoms numbered as in the SMILES, hydrogens last, ±0.4 kJ/mol):

CO[C@H]1CCC[C@@H](C(=O)O)C1:

conformer,shape,energy above the lowest (kJ/mol)
1,C1-O2-C3-C4 159°; C6-C7-C8-O9 -10°; C7-C8-O10-H23 177°; O2 on C3 axial; C8 on C7 axial,0.0
2,C1-O2-C3-C4 163°; C6-C7-C8-O9 13°; C7-C8-O10-H23 -179°; O2 on C3 equatorial; C8 on C7 equatorial,0.4
3,C1-O2-C3-C4 167°; C6-C7-C8-O9 110°; C7-C8-O10-H23 178°; O2 on C3 equatorial; C8 on C7 equatorial,0.5
4,C1-O2-C3-C4 74°; C6-C7-C8-O9 15°; C7-C8-O10-H23 -178°; O2 on C3 equatorial; C8 on C7 equatorial,0.7
5,C1-O2-C3-C4 -58°; C6-C7-C8-O9 19°; C7-C8-O10-H23 -178°; O2 on C3 equatorial; C8 on C7 equatorial,9.0

CO[C@H]1CCC[C@H](C(C)(C)C)C1:

conformer,shape,energy above the lowest (kJ/mol)
1,C1-O2-C3-C4 172°; C6-C7-C8-C9 174°; O2 on C3 axial; C8 on C7 equatorial,0.0
2,C1-O2-C3-C4 74°; C6-C7-C8-C9 176°; O2 on C3 axial; C8 on C7 equatorial,1.0
3,C1-O2-C3-C4 159°; C6-C7-C8-C9 49°,19.4
4,C1-O2-C3-C4 65°; C6-C7-C8-C9 -72°,19.7
5,C1-O2-C3-C4 170°; C6-C7-C8-C9 67°,21.9

CO[C@H]1CCC[C@@H](C(C)(C)C)C1:

conformer,shape,energy above the lowest (kJ/mol)
1,C1-O2-C3-C4 74°; C6-C7-C8-C9 -175°; O2 on C3 equatorial; C8 on C7 equatorial,0.0
2,C1-O2-C3-C4 162°; C6-C7-C8-C9 -175°; O2 on C3 equatorial; C8 on C7 equatorial,0.1
3,C1-O2-C3-C4 -67°; C6-C7-C8-C9 -58°; O2 on C3 equatorial; C8 on C7 equatorial,8.5
4,C1-O2-C3-C4 174°; C6-C7-C8-C9 -49°,20.0
5,C1-O2-C3-C4 67°; C6-C7-C8-C9 55°,23.1

CO[C@H]1CCC[C@@H](C(C)=O)C1:

conformer,shape,energy above the lowest (kJ/mol)
1,C1-O2-C3-C4 71°; C6-C7-C8-C9 -179°; O2 on C3 equatorial; C8 on C7 equatorial,0.0
2,C1-O2-C3-C4 71°; C6-C7-C8-C9 -82°; O2 on C3 equatorial; C8 on C7 equatorial,1.1
3,C1-O2-C3-C4 162°; C6-C7-C8-C9 -168°; O2 on C3 equatorial; C8 on C7 equatorial,1.1
4,C1-O2-C3-C4 74°; C6-C7-C8-C9 46°; O2 on C3 equatorial; C8 on C7 equatorial,3.1
5,C1-O2-C3-C4 -68°; C6-C7-C8-C9 -84°; O2 on C3 equatorial; C8 on C7 equatorial,7.9

CO[C@H]1CCC[C@@H](C=O)C1:

conformer,shape,energy above the lowest (kJ/mol)
1,C1-O2-C3-C4 63°; C6-C7-C8-O9 -17°; O2 on C3 axial; C8 on C7 axial,0.0
2,C1-O2-C3-C4 164°; C6-C7-C8-O9 -177°; O2 on C3 axial; C8 on C7 axial,1.7
3,C1-O2-C3-C4 73°; C6-C7-C8-O9 0°; O2 on C3 equatorial; C8 on C7 equatorial,2.7
4,C1-O2-C3-C4 167°; C6-C7-C8-O9 125°; O2 on C3 equatorial; C8 on C7 equatorial,2.8
5,C1-O2-C3-C4 -55°; C6-C7-C8-O9 0°; O2 on C3 equatorial; C8 on C7 equatorial,11.2

CO[C@H]1CCC[C@@H](CN)C1:

conformer,shape,energy above the lowest (kJ/mol)
1,C1-O2-C3-C4 74°; C6-C7-C8-N9 -175°; C7-C8-N9-H24 57°; O2 on C3 equatorial; C8 on C7 equatorial,0.0
2,C1-O2-C3-C4 74°; C6-C7-C8-N9 -62°; C7-C8-N9-H24 74°; O2 on C3 equatorial; C8 on C7 equatorial,0.1
3,C1-O2-C3-C4 163°; C6-C7-C8-N9 -175°; C7-C8-N9-H24 168°; O2 on C3 equatorial; C8 on C7 equatorial,0.2
4,C1-O2-C3-C4 74°; C6-C7-C8-N9 -62°; C7-C8-N9-H24 -57°; O2 on C3 equatorial; C8 on C7 equatorial,0.3
5,C1-O2-C3-C4 162°; C6-C7-C8-N9 -175°; C7-C8-N9-H24 -62°; O2 on C3 equatorial; C8 on C7 equatorial,0.5